## Calculated conformers (gas phase, atoms numbered as in the SMILES, hydrogens last, machine-learned potential, ±0.4 kJ/mol)

### O=C(NC(S)S)c1ccccc1

conformer,shape,relative energy (kJ/mol)
1,O1-C2-N3-C4 3°; C2-N3-C4-S5 71°; N3-C4-S5-H15 -58°; N3-C4-S6-H16 -81°; O1-C2-C7-C8 159°,0.00
2,O1-C2-N3-C4 -7°; C2-N3-C4-S5 162°; N3-C4-S5-H15 166°; N3-C4-S6-H16 72°; O1-C2-C7-C8 20°,2.37
3,O1-C2-N3-C4 9°; C2-N3-C4-S5 82°; N3-C4-S5-H15 -72°; N3-C4-S6-H16 -164°; O1-C2-C7-C8 22°,5.64
4,O1-C2-N3-C4 8°; C2-N3-C4-S5 -140°; N3-C4-S5-H15 -164°; N3-C4-S6-H16 74°; O1-C2-C7-C8 -160°,9.02
5,O1-C2-N3-C4 4°; C2-N3-C4-S5 -68°; N3-C4-S5-H15 64°; N3-C4-S6-H16 -65°; O1-C2-C7-C8 154°,9.06

### CC(=O)N[C@H]1[C@H](CN)CCC[C@]1(Nc1nncnc1C)P(C)C

conformer,shape,relative energy (kJ/mol)
1,C1-C2-N4-C5 179°; C2-N4-C5-C6 103°; C5-C6-C7-N8 178°; C6-C7-N8-H32 -57°; C11-C12-N13-C14 -180°; N4 on C5 equatorial; C7 on C6 equatorial; N13 on C12 axial; P21 on C12 equatorial; hydrogen bond N4-H···N15 1.90 Å,0.00
2,C1-C2-N4-C5 -6°; C2-N4-C5-C6 110°; C5-C6-C7-N8 -70°; C6-C7-N8-H32 167°; C11-C12-N13-C14 166°; N4 on C5 equatorial; C7 on C6 equatorial; N13 on C12 axial; P21 on C12 equatorial; hydrogen bond N4-H···N15 1.97 Å,32.18